Isomers (calculated, gas phase, 298.15 K, ±1 kJ/mol)

**C13H18F2SSi**

| isomer | ΔH relative to the lowest isomer listed (kJ/mol) |
| --- | --- |
| C[Si](C)(C)[C@@H]1CSc2ccccc2[C@H]1C(F)F | 0 |
| C[Si](C)(C)[C@@H]1CSc2ccccc2[C@@H]1C(F)F | 3 |

**C10H17FNO2P**

| isomer | ΔH relative to the lowest isomer listed (kJ/mol) |
| --- | --- |
| CC(=O)[C@@]1(C=O)N[C@H](P(C)C)CC[C@@H]1F | 0 |
| CC(=O)[C@@]1(C=O)N[C@@H](P(C)C)CC[C@H]1F | 1 |
| CC(=O)[C@@]1(C=O)N[C@H](P(C)C)CC[C@H]1F | 11 |
| CC(=O)[C@@]1(C=O)N[C@@H](P(C)C)CC[C@@H]1F | 12 |

**C7H12O2**

| isomer | ΔH relative to the lowest isomer listed (kJ/mol) |
| --- | --- |
| C=C/C=C(\O)CCOC | 0 |
| C=C/C=C(/O)CCOC | 6 |